# Conformers, calculated (gas phase, atoms numbered as in the SMILES, hydrogens last, ±0.1 kcal/mol)

## O[C@@H]1C[C@H]1/C=C/Oc1ccccc1

conformer: shape, relative energy (kcal/mol)
1: H14-O1-C2-C3 -75°; C3-C4-C5-C6 -24°; C5-C6-O7-C8 146°; C6-O7-C8-C9 -24°, 0.00
2: H14-O1-C2-C3 147°; C3-C4-C5-C6 -144°; C5-C6-O7-C8 0°; C6-O7-C8-C9 93°, 0.40
3: H14-O1-C2-C3 -74°; C3-C4-C5-C6 100°; C5-C6-O7-C8 -147°; C6-O7-C8-C9 26°, 0.50
4: H14-O1-C2-C3 -74°; C3-C4-C5-C6 -25°; C5-C6-O7-C8 6°; C6-O7-C8-C9 -103°, 0.74

## O[C@@H]1C[C@@H]1/C=C/S

1: H8-O1-C2-C3 144°; C3-C4-C5-C6 148°; C5-C6-S7-H15 1°, 0.00
2: H8-O1-C2-C3 144°; C3-C4-C5-C6 147°; C5-C6-S7-H15 -142°, 0.02
3: H8-O1-C2-C3 -74°; C3-C4-C5-C6 139°; C5-C6-S7-H15 -1°, 0.61
4: H8-O1-C2-C3 -74°; C3-C4-C5-C6 142°; C5-C6-S7-H15 141°, 0.64
5: H8-O1-C2-C3 72°; C3-C4-C5-C6 -136°; C5-C6-S7-H15 -158°, 2.21

## O[C@@H]1C[C@@H]1/C=C\S

1: H8-O1-C2-C3 137°; C3-C4-C5-C6 -139°; C5-C6-S7-H15 168°, 0.00
2: H8-O1-C2-C3 130°; C3-C4-C5-C6 -142°; C5-C6-S7-H15 -6°, 0.25
3: H8-O1-C2-C3 -73°; C3-C4-C5-C6 130°; C5-C6-S7-H15 156°, 0.64
4: H8-O1-C2-C3 -69°; C3-C4-C5-C6 83°; C5-C6-S7-H15 -9°, 1.12
5: H8-O1-C2-C3 40°; C3-C4-C5-C6 63°; C5-C6-S7-H15 0°, 2.10

## O[C@@H]1C[C@H]1/C=C\S

1: H8-O1-C2-C3 -79°; C3-C4-C5-C6 139°; C5-C6-S7-H15 -1°, 0.00
2: H8-O1-C2-C3 149°; C3-C4-C5-C6 136°; C5-C6-S7-H15 -175°, 0.27
3: H8-O1-C2-C3 -74°; C3-C4-C5-C6 -71°; C5-C6-S7-H15 3°, 0.69
4: H8-O1-C2-C3 147°; C3-C4-C5-C6 -76°; C5-C6-S7-H15 5°, 0.75
5: H8-O1-C2-C3 158°; C3-C4-C5-C6 148°; C5-C6-S7-H15 6°, 0.93

## O/C=C/[C@@H]1C[C@@H]1B(O)O

1: H10-O1-C2-C3 2°; C2-C3-C4-C5 -33°; C5-C6-B7-O8 134°; C6-B7-O8-H17 -179°; C6-B7-O9-H18 -7°, 0.00
2: H10-O1-C2-C3 -1°; C2-C3-C4-C5 -148°; C5-C6-B7-O8 159°; C6-B7-O8-H17 1°; C6-B7-O9-H18 -180°, 0.75

## O/C=C\[C@@H]1C[C@@H]1B(O)O

1: H10-O1-C2-C3 -1°; C2-C3-C4-C5 -49°; C5-C6-B7-O8 -45°; C6-B7-O8-H17 -8°; C6-B7-O9-H18 -179°, 0.00
2: H10-O1-C2-C3 -2°; C2-C3-C4-C5 137°; C5-C6-B7-O8 127°; C6-B7-O8-H17 -179°; C6-B7-O9-H18 -12°, 0.20